Computed heats of reaction (isolated molecules, 298.15 K, ±3 kJ/mol):

reaction: reaction enthalpy (kJ/mol)
CC(=O)Oc1cc(N)cc(OC(C)=O)c1 + chlorine (ClCl) = CC(=O)Oc1cc(N)cc(OC(C)=O)c1Cl + hydrogen chloride (Cl): -114.1
CC(=O)Oc1cc(N)cc(OC(C)=O)c1 + water (O) = acetic acid (CC(=O)O) + CC(=O)Oc1cc(N)cc(O)c1: -10.6
CC(=O)Oc1cc(N)cc(OC(C)=O)c1 + nitric acid (O[N+](=O)[O-]) = CC(=O)Oc1cc(N)cc(OC(C)=O)c1[N+](=O)[O-] + water (O): -106.1
CC(=O)Oc1cc(N)cc(OC(C)=O)c1 + methane (C) = ethane (CC) + CC(=O)Oc1cc(N)cc(OC=O)c1: 42.4
CC(=O)NC(C)CC1CC1 + water (O) = acetic acid (CC(=O)O) + CC(N)CC1CC1: 22.5
CC(=O)NC(C)CC1CC1 + hydrogen ([H][H]) = CCCCC(C)NC(C)=O: -149.6
CC(=O)NC(C)CC1CC1 + methane (C) = ethane (CC) + CC(=O)NCCC1CC1: 22.9
CC(=O)NC(C)CC1CC1 + chlorine (ClCl) = CC(=O)NC(C)C(Cl)C1CC1 + hydrogen chloride (Cl): -135.7
OCc1ccc(Br)cc1Cl + chlorine (ClCl) = OCc1cc(Cl)c(Br)cc1Cl + hydrogen chloride (Cl): -112.6
OCc1ccc(Br)cc1Cl + hydrogen chloride (Cl) = OCc1ccc(Cl)cc1Cl + hydrogen bromide (Br): 4.5
OCc1ccc(Br)cc1Cl = O=Cc1ccc(Br)cc1Cl + hydrogen ([H][H]): 68.9
OCc1ccc(Br)cc1Cl + methane (C) = methanol (CO) + Cc1ccc(Br)cc1Cl: 16.7
CC(=O)n1ccnc1 + chlorine (ClCl) = O=C(CCl)n1ccnc1 + hydrogen chloride (Cl): -92.9
CC(=O)n1ccnc1 + methane (C) = ethane (CC) + O=Cn1ccnc1: 40.4
CC(=O)n1ccnc1 + chlorine (ClCl) = CC(=O)n1cncc1Cl + hydrogen chloride (Cl): -92.9
CC(=O)n1ccnc1 + nitric acid (O[N+](=O)[O-]) = CC(=O)n1cnc([N+](=O)[O-])c1 + water (O): -109.6
C#CNC(C)C(=O)O + hydrogen ([H][H]) = C=CNC(C)C(=O)O: -197.4
C#CNC(C)C(=O)O = C#CNCC + carbon dioxide (O=C=O): -23.4
C#CNC(C)C(=O)O + methanol (CO) = C#CNC(C)C(=O)OC + water (O): -21.3
C#CNC(C)C(=O)O + methylamine (CN) = C#CNC(C)C(=O)NC + water (O): -33.8
O=CCC(=O)CC1CC1 + methylamine (CN) = CN=CCC(=O)CC1CC1 + water (O): -24.2
O=CCC(=O)CC1CC1 + methane (C) = CC(=O)CC=O + methylcyclopropane (CC1CC1): 12.3
O=CCC(=O)CC1CC1 + hydrogen cyanide (C#N) = N#CC(O)CC(=O)CC1CC1: -67.1
O=CCC(=O)CC1CC1 + water (O) = O=CCC(O)(O)CC1CC1: -35.4
C=Cc1ncccn1 + nitric acid (O[N+](=O)[O-]) = C=Cc1nccc([N+](=O)[O-])n1 + water (O): -114.0
C=Cc1ncccn1 + nitric acid (O[N+](=O)[O-]) = C=Cc1ncc([N+](=O)[O-])cn1 + water (O): -111.6
C=Cc1ncccn1 + chlorine (ClCl) = C=Cc1ncc(Cl)cn1 + hydrogen chloride (Cl): -115.4
C=Cc1ncccn1 + hydrogen bromide (Br) = CC(Br)c1ncccn1: -65.2
CC(=O)c1coc(F)n1 + hydrogen cyanide (C#N) = CC(O)(C#N)c1coc(F)n1: -31.1
CC(=O)c1coc(F)n1 + hydrogen ([H][H]) = CC(O)c1coc(F)n1: -57.1
CC(=O)c1coc(F)n1 + methane (C) = ethane (CC) + O=Cc1coc(F)n1: 45.8
CC(=O)c1coc(F)n1 + nitric acid (O[N+](=O)[O-]) = CC(=O)c1nc(F)oc1[N+](=O)[O-] + water (O): -61.2